**Bond lengths and angles, calculated (gas phase, atoms numbered as in the SMILES, hydrogens last)**

C=Cc1ccc(C2CC2)[nH]1:

| bond | length (Å) |
| --- | --- |
| C1=C2 | 1.339 |
| C2-C3 | 1.445 |
| C3:C4 | 1.380 |
| C4:C5 | 1.418 |
| C5:C6 | 1.377 |
| C6-C7 | 1.472 |
| C7-C8 | 1.512 |
| C8-C9 | 1.501 |
| C6:N10 | 1.371 |
| N10:C3 | 1.373 |
| C9-C7 | 1.500 |

| angle | value (degrees) |
| --- | --- |
| C1-C2-C3 | 126.4 |
| C2-C3-C4 | 129.3 |
| C2-C3-N10 | 123.8 |
| C4-C3-N10 | 106.9 |
| C3-C4-C5 | 107.8 |
| C4-C5-C6 | 107.5 |
| C5-C6-C7 | 131.6 |
| C5-C6-N10 | 107.3 |
| C7-C6-N10 | 121.2 |
| C6-C7-C8 | 119.5 |
| C6-C7-C9 | 119.2 |
| C8-C7-C9 | 59.8 |
| C7-C8-C9 | 59.7 |
| C8-C9-C7 | 60.5 |

C=Cc1ccc(C=O)[nH]1:

| bond | length (Å) |
| --- | --- |
| C1=C2 | 1.338 |
| C2-C3 | 1.449 |
| C3:C4 | 1.391 |
| C4:C5 | 1.407 |
| C5:C6 | 1.386 |
| C6-C7 | 1.445 |
| C7=O8 | 1.219 |
| C6:N9 | 1.367 |
| N9:C3 | 1.361 |

| angle | value (degrees) |
| --- | --- |
| C1-C2-C3 | 125.8 |
| C2-C3-C4 | 128.5 |
| C2-C3-N9 | 124.1 |
| C4-C3-N9 | 107.4 |
| C3-C4-C5 | 107.7 |
| C4-C5-C6 | 107.0 |
| C5-C6-C7 | 131.4 |
| C5-C6-N9 | 107.9 |
| C7-C6-N9 | 120.8 |
| C6-C7-O8 | 123.1 |
| C6-N9-C3 | 110.0 |

C=Cc1ccc(N)[nH]1:

| bond | length (Å) |
| --- | --- |
| C1=C2 | 1.340 |
| C2-C3 | 1.443 |
| C3:C4 | 1.379 |
| C4:C5 | 1.421 |
| C5:C6 | 1.375 |
| C6-N7 | 1.406 |
| C6:N8 | 1.366 |
| N8:C3 | 1.378 |

| angle | value (degrees) |
| --- | --- |
| C1-C2-C3 | 126.5 |
| C2-C3-C4 | 129.5 |
| C2-C3-N8 | 123.7 |
| C4-C3-N8 | 106.8 |
| C3-C4-C5 | 108.1 |
| C4-C5-C6 | 106.8 |
| C5-C6-N7 | 132.8 |
| C5-C6-N8 | 108.2 |
| N7-C6-N8 | 118.9 |
| C6-N8-C3 | 110.1 |

CC(=O)Nc1ccc(-c2ccccc2)[nH]1:

| bond | length (Å) |
| --- | --- |
| C1-C2 | 1.506 |
| C2=O3 | 1.223 |
| C2-N4 | 1.361 |
| N4-C5 | 1.397 |
| C5:C6 | 1.375 |
| C6:C7 | 1.420 |
| C7:C8 | 1.380 |
| C8-C9 | 1.458 |
| C9:C10 | 1.399 |
| C10:C11 | 1.390 |
| C11:C12 | 1.390 |
| C12:C13 | 1.392 |
| C13:C14 | 1.387 |
| C8:N15 | 1.376 |
| N15:C5 | 1.358 |
| C14:C9 | 1.400 |

| angle | value (degrees) |
| --- | --- |
| C1-C2-O3 | 121.8 |
| C1-C2-N4 | 115.5 |
| O3-C2-N4 | 122.7 |
| C2-N4-C5 | 125.6 |
| N4-C5-C6 | 129.2 |
| N4-C5-N15 | 121.6 |
| C6-C5-N15 | 109.1 |
| C5-C6-C7 | 106.1 |
| C6-C7-C8 | 108.2 |
| C7-C8-C9 | 131.2 |
| C7-C8-N15 | 107.1 |
| C9-C8-N15 | 121.7 |
| C8-C9-C10 | 121.4 |
| C8-C9-C14 | 120.3 |